Distorted molecules, computed positions (Å) and forces (eV/Å, ±0.009). Atoms in the order of the SMILES, hydrogens last

# C#C[C@H]1C=C[C@@H](c2ccco2)C=C1

Energy above the relaxed shape: 8.384 eV

Positions:
C1 1.408 3.795 0.257
C2 1.685 2.598 0.173
C3 2.010 1.385 -0.205
C4 1.743 0.466 1.151
C5 1.178 -0.630 0.982
C6 0.379 -1.008 -0.395
C7 -1.116 -1.190 -0.015
C8 -2.064 -0.564 -0.503
C9 -3.306 -1.125 0.078
C10 -2.853 -2.194 0.755
O11 -1.508 -2.419 0.531
C12 0.732 -0.324 -1.324
C13 1.433 0.740 -1.450
H14 1.068 4.798 0.397
H15 3.222 1.144 -0.248
H16 2.076 0.686 1.887
H17 0.891 -1.318 1.971
H18 0.782 -2.230 -0.300
H19 -2.048 0.351 -1.002
H20 -4.367 -0.745 -0.088
H21 -3.357 -3.005 1.226
H22 0.299 -0.740 -2.497
H23 1.752 1.334 -2.226

Forces:
C1 0.125 -1.684 0.132
C2 -1.696 8.608 0.290
C3 4.442 -8.559 1.922
C4 -4.225 -0.144 -17.219
C5 -5.591 -6.199 0.966
C6 -2.909 -13.178 17.624
C7 7.738 -4.955 -0.108
C8 -7.485 3.845 -0.783
C9 -0.625 0.802 -0.841
C10 -0.335 -1.266 -0.876
O11 -0.140 2.127 1.379
C12 1.164 5.147 -18.067
C13 1.753 2.880 3.407
H14 0.149 -0.237 0.087
H15 -2.546 1.263 -0.197
H16 7.452 5.483 15.738
H17 0.874 1.554 -2.848
H18 -1.087 2.820 -1.311
H19 0.275 1.111 -0.777
H20 1.805 -0.732 0.507
H21 -0.205 -0.218 0.348
H22 1.090 1.103 3.133
H23 -0.025 0.430 -2.505

# O=C[C@@H](/C=C\c1cccs1)B(O)O

Energy above the relaxed shape: 0.474 eV

Positions:
O1 0.454 3.513 -1.270
C2 1.043 2.455 -1.274
C3 0.676 1.305 -0.381
C4 1.534 0.106 -0.608
C5 1.158 -1.183 -0.556
C6 -0.178 -1.702 -0.286
C7 -1.218 -1.198 0.463
C8 -2.364 -2.035 0.456
C9 -2.184 -3.165 -0.289
S10 -0.623 -3.219 -0.981
B11 0.658 1.674 1.126
O12 0.960 0.961 2.166
O13 0.159 3.025 1.472
H14 1.906 2.306 -1.946
H15 -0.373 1.068 -0.606
H16 2.577 0.302 -0.832
H17 1.912 -1.929 -0.775
H18 -1.155 -0.291 1.042
H19 -3.275 -1.811 0.990
H20 -2.883 -3.964 -0.467
H21 1.290 0.119 1.845
H22 -0.030 3.541 0.679

Forces:
O1 0.091 -0.162 -0.127
C2 -0.013 0.367 0.099
C3 0.198 -0.925 -0.719
C4 0.063 -0.204 -0.327
C5 0.020 0.003 0.017
C6 -0.035 -0.019 -0.016
C7 0.003 -0.040 -0.029
C8 -0.023 0.026 0.038
C9 0.006 0.002 -0.001
S10 0.020 0.015 -0.004
B11 -2.326 6.255 0.137
O12 0.755 -1.833 1.106
O13 1.030 -2.811 -0.649
H14 -0.023 -0.052 -0.008
H15 0.005 0.004 0.022
H16 0.001 0.000 0.010
H17 0.014 -0.006 0.018
H18 -0.031 0.024 0.015
H19 0.026 -0.007 -0.017
H20 0.000 0.001 0.002
H21 0.162 -0.429 0.390
H22 0.055 -0.205 0.043

# CC(=O)O/C=N\Cc1ccc(C(F)(F)F)cc1

Energy above the relaxed shape: 1.920 eV

Positions:
C1 3.648 2.520 3.222
C2 2.676 3.245 2.249
O3 2.477 4.316 2.037
O4 1.840 2.194 1.682
C5 0.818 2.565 0.791
N6 0.146 1.682 0.116
C7 0.305 0.223 0.490
C8 -0.509 -0.500 -0.372
C9 -0.336 -1.959 -0.413
C10 -1.013 -2.790 -1.177
C11 -2.121 -2.300 -1.886
C12 -2.942 -3.250 -2.772
F13 -4.128 -2.661 -3.081
F14 -3.180 -4.363 -2.153
F15 -2.327 -3.474 -3.914
C16 -2.382 -0.890 -1.908
C17 -1.588 -0.037 -1.147
H18 4.219 1.819 2.611
H19 4.319 3.252 3.544
H20 3.138 2.090 4.029
H21 0.728 3.716 0.674
H22 1.392 0.124 0.274
H23 0.132 0.104 1.573
H24 0.584 -2.373 0.168
H25 -0.899 -3.836 -1.135
H26 -3.179 -0.490 -2.389
H27 -1.786 1.024 -1.187

Forces:
C1 -0.234 0.904 -2.985
C2 0.085 -9.612 2.150
O3 -0.770 8.288 -1.481
O4 -0.256 0.405 -0.161
C5 0.169 -0.016 -0.855
N6 0.422 1.822 2.289
C7 3.410 4.638 1.154
C8 -3.304 -5.374 -2.730
C9 4.321 2.973 2.845
C10 -3.062 -0.691 -1.471
C11 -0.551 1.598 -1.054
C12 0.153 3.231 0.910
F13 0.242 -0.493 0.064
F14 -0.346 -1.573 0.284
F15 0.295 -0.622 -0.693
C16 2.482 -3.121 1.775
C17 0.927 0.397 0.488
H18 -0.276 -0.311 0.348
H19 1.014 1.116 0.769
H20 -0.754 -0.768 0.829
H21 -0.005 -2.266 -0.079
H22 -0.549 -0.927 0.433
H23 0.014 -0.156 -0.457
H24 -1.775 0.752 -0.869
H25 0.537 -1.021 -0.043
H26 -2.195 0.853 -1.576
H27 0.007 -0.024 0.114